Calculated positions (Å), relaxed molecules. Atoms in the order of the SMILES, hydrogens last

C1: at (2.554, -1.233, 4.124)
C2: at (1.801, -0.668, 3.174)
C3: at (1.774, -1.174, 1.817)
N4: at (1.039, -0.586, 0.950)
O5: at (1.171, -1.244, -0.287)
C6: at (0.443, -0.671, -1.305)
O7: at (0.521, -1.189, -2.379)
C8: at (-0.369, 0.559, -0.982)
C9: at (-1.152, 1.022, -2.175)
C10: at (-2.369, 1.871, -1.948)
C11: at (-2.515, 0.449, -2.419)
H12: at (3.171, -2.094, 3.908)
H13: at (2.570, -0.846, 5.131)
H14: at (1.182, 0.193, 3.385)
H15: at (2.373, -2.039, 1.544)
H16: at (0.314, 1.328, -0.618)
H17: at (-1.027, 0.334, -0.143)
H18: at (-0.565, 1.237, -3.054)
H19: at (-2.576, 2.663, -2.652)
H20: at (-2.641, 2.090, -0.926)
H21: at (-2.882, -0.278, -1.709)
H22: at (-2.816, 0.277, -3.440)

Bonds of each atom but hydrogen, with their lengths:
C1: C2 1.337, H12 1.081, H13 1.079
C2: C1 1.337, C3 1.449, H14 1.081
C3: C2 1.449, N4 1.280, H15 1.087
N4: C3 1.280, O5 1.407
O5: N4 1.407, C6 1.376
C6: O5 1.376, O7 1.195, C8 1.509
O7: C6 1.195
C8: C6 1.509, C9 1.500, H16 1.091, H17 1.090
C9: C8 1.500, C10 1.501, C11 1.499, H18 1.079
C10: C9 1.501, C11 1.505, H19 1.080, H20 1.080
C11: C9 1.499, C10 1.505, H21 1.080, H22 1.078

Double bonds: C1=C2, C3=N4, C6=O7

SMILES: C=C/C=N/OC(=O)CC1CC1


N1: at (0.609, -4.724, 0.791)
C2: at (0.472, -3.574, 0.726)
C3: at (0.302, -2.164, 0.628)
C4: at (0.288, -1.423, 1.744)
O5: at (0.136, -0.087, 1.817)
C6: at (-0.027, 0.593, 0.614)
C7: at (-1.307, 0.784, 0.117)
C8: at (-1.467, 1.504, -1.062)
C9: at (-0.358, 2.018, -1.725)
C10: at (0.918, 1.815, -1.209)
C11: at (1.091, 1.097, -0.031)
H12: at (0.189, -1.733, -0.355)
H13: at (0.404, -1.859, 2.726)
H14: at (-2.153, 0.376, 0.651)
H15: at (-2.459, 1.662, -1.459)
H16: at (-0.488, 2.577, -2.640)
H17: at (1.780, 2.216, -1.722)
H18: at (2.071, 0.926, 0.390)

Bonds of each atom but hydrogen, with their lengths:
N1: C2 1.160
C2: N1 1.160, C3 1.424
C3: C2 1.424, C4 1.340, H12 1.079
C4: C3 1.340, O5 1.347, H13 1.081
O5: C4 1.347, C6 1.391
C6: O5 1.391, C7 1.386, C11 1.386
C7: C6 1.386, C8 1.391, H14 1.080
C8: C7 1.391, C9 1.391, H15 1.080
C9: C8 1.391, C10 1.391, H16 1.080
C10: C9 1.391, C11 1.390, H17 1.080
C11: C6 1.386, C10 1.390, H18 1.080

Double bond: C3=C4
Triple bond: N1#C2
Aromatic bonds: C6:C7, C6:C11, C7:C8, C8:C9, C9:C10, C10:C11

SMILES: N#C/C=C/Oc1ccccc1